## Computed isomers (gas phase, 298.15 K)

### C12H12ClF (±0.2 kcal/mol)

isomer: ΔH relative to the lowest isomer listed (kcal/mol)
- F[C@H]1C=CCC[C@@H]1c1ccc(Cl)cc1: 0.0
- F[C@H]1C=CCC[C@H]1c1ccc(Cl)cc1: 0.5

### C12H16O2 (±0.2 kcal/mol)

- C=C[C@H](C#CC)OC/C=C\CC(C)=O: 0.0
- C=C[C@H](C#CC)OC/C=C/CC(C)=O: 0.2

### C8H14N2OS (±0.5 kcal/mol)

- O=C[C@H]1NCC[C@H]2CSCN[C@@H]21: 0.0
- CN(C)C[C@](N)(O)c1cccs1: 0.0
- CC(=O)CNC(=S)NC1CCC1: 0.1
- CCc1c[nH]nc1[C@H](CO)SC: 0.6
- C[S@](=O)c1cc(C(C)(C)C)n[nH]1: 13.5
- C[S@](=O)C[C@@](N)(C#N)C1CCC1: 28.9

### C14H22O3 (±0.7 kcal/mol)

- COc1ccc([C@H](O)[C@@H](O)CC(C)(C)C)cc1: 0.0
- COC(CC(C)(C)C)(OC)Oc1ccccc1: 10.1

### C6H10BrNO (±0.19 kcal/mol)

- CC(=O)CN(C)/C=C/Br: 0.0
- CC(=O)CN(C)/C=C\Br: 1.0

### C8H12F3NS (±0.2 kcal/mol)

- FC(F)(F)N1CC[C@H]2CSCC[C@@H]21: 0.0
- FC(F)(F)N1CC[C@H]2CSCC[C@H]21: 0.5